Computed reaction energies (gas phase, 298.15 K, ±3 kJ/mol)

reaction	type	ΔH (kJ/mol)
C#CCCOC(=N)Cc1ccco1 + chlorine (ClCl) ⇌ C#CCC(Cl)OC(=N)Cc1ccco1 + hydrogen chloride (Cl)	chlorination of a saturated carbon	-120.9